Computed torsional profiles (gas phase, the rest relaxed at each angle, atoms numbered as in the SMILES, hydrogens last, from a machine-learned potential, ±0.1 kcal/mol):

CCc1cccc([SiH3])c1

| C1-C2-C3-C4 angle (degrees) | energy (kcal/mol) |
| --- | --- |
| 0 | 0.8 |
| 30 | 0.9 |
| 60 | 0.3 |
| 90 | 0.0 |
| 120 | 0.4 |
| 150 | 0.9 |
| 180 | 0.8 |
| 210 | 0.9 |
| 240 | 0.4 |
| 270 | 0.0 |
| 300 | 0.3 |
| 330 | 0.9 |

CC(=O)C1CCC1

| C1-C2-C4-C5 angle (degrees) | energy (kcal/mol) |
| --- | --- |
| 0 | 2.0 |
| 30 | 1.4 |
| 60 | 0.2 |
| 90 | 0.1 |
| 120 | 0.5 |
| 150 | 0.4 |
| 180 | 0.0 |
| 210 | 0.4 |
| 240 | 0.5 |
| 270 | 0.1 |
| 300 | 0.2 |
| 330 | 1.4 |

COC(=O)[C@@H]1CCCO1

| O2-C3-C5-C6 angle (degrees) | energy (kcal/mol) |
| --- | --- |
| 0 | 3.3 |
| 30 | 2.1 |
| 60 | 1.2 |
| 90 | 0.6 |
| 120 | 0.8 |
| 150 | 1.5 |
| 180 | 1.2 |
| 210 | 1.0 |
| 240 | 0.8 |
| 270 | 0.0 |
| 300 | 0.8 |
| 330 | 2.8 |

CC(=S)OCBr

| C1-C2-O4-C5 angle (degrees) | energy (kcal/mol) |
| --- | --- |
| 0 | 6.7 |
| 30 | 7.2 |
| 60 | 10.2 |
| 90 | 10.8 |
| 120 | 6.3 |
| 150 | 1.9 |
| 180 | 0.0 |
| 210 | 1.9 |
| 240 | 6.3 |
| 270 | 10.8 |
| 300 | 10.2 |
| 330 | 7.2 |

ClCC1=CCC[C@@H]1c1ccncc1

| Cl1-C2-C3-C4 angle (degrees) | energy (kcal/mol) |
| --- | --- |
| 0 | 0.9 |
| 30 | 1.8 |
| 60 | 2.9 |
| 90 | 2.4 |
| 120 | 1.7 |
| 150 | 2.8 |
| 180 | 3.8 |
| 210 | 1.3 |
| 240 | 0.0 |
| 270 | 1.4 |
| 300 | 3.3 |
| 330 | 1.9 |